# Bond lengths and angles (calculated, isolated molecules, atoms numbered as in the SMILES, hydrogens last)

## O=C(O)C/C=N/OC(=O)Cc1cccs1

{"bond": "O1=C2", "length_angstrom": 1.202}
{"bond": "C2-O3", "length_angstrom": 1.345}
{"bond": "C2-C4", "length_angstrom": 1.506}
{"bond": "C4-C5", "length_angstrom": 1.490}
{"bond": "C5=N6", "length_angstrom": 1.272}
{"bond": "N6-O7", "length_angstrom": 1.415}
{"bond": "O7-C8", "length_angstrom": 1.368}
{"bond": "C8=O9", "length_angstrom": 1.192}
{"bond": "C8-C10", "length_angstrom": 1.513}
{"bond": "C10-C11", "length_angstrom": 1.500}
{"bond": "C11:C12", "length_angstrom": 1.367}
{"bond": "C12:C13", "length_angstrom": 1.422}
{"bond": "C13:C14", "length_angstrom": 1.365}
{"bond": "C14:S15", "length_angstrom": 1.712}
{"bond": "S15:C11", "length_angstrom": 1.720}
{"bond": "O3-H16", "length_angstrom": 0.966}
{"bond": "C4-H17", "length_angstrom": 1.092}
{"bond": "C4-H18", "length_angstrom": 1.088}
{"bond": "C5-H19", "length_angstrom": 1.085}
{"bond": "C10-H20", "length_angstrom": 1.089}
{"bond": "C10-H21", "length_angstrom": 1.087}
{"bond": "C12-H22", "length_angstrom": 1.080}
{"bond": "C13-H23", "length_angstrom": 1.079}
{"bond": "C14-H24", "length_angstrom": 1.077}

{"angle": "O1-C2-O3", "value_degrees": 123.3}
{"angle": "O1-C2-C4", "value_degrees": 125.5}
{"angle": "O3-C2-C4", "value_degrees": 111.1}
{"angle": "C2-C4-C5", "value_degrees": 111.6}
{"angle": "C4-C5-N6", "value_degrees": 117.5}
{"angle": "C5-N6-O7", "value_degrees": 108.7}
{"angle": "N6-O7-C8", "value_degrees": 112.6}
{"angle": "O7-C8-O9", "value_degrees": 125.5}
{"angle": "O7-C8-C10", "value_degrees": 108.4}
{"angle": "O9-C8-C10", "value_degrees": 126.1}
{"angle": "C8-C10-C11", "value_degrees": 111.0}
{"angle": "C10-C11-C12", "value_degrees": 127.3}
{"angle": "C10-C11-S15", "value_degrees": 121.8}
{"angle": "C12-C11-S15", "value_degrees": 110.9}

## C=C(C)C#N

{"bond": "C1=C2", "length_angstrom": 1.337}
{"bond": "C2-C3", "length_angstrom": 1.500}
{"bond": "C2-C4", "length_angstrom": 1.439}
{"bond": "C4#N5", "length_angstrom": 1.158}
{"bond": "C1-H6", "length_angstrom": 1.080}
{"bond": "C1-H7", "length_angstrom": 1.079}
{"bond": "C3-H8", "length_angstrom": 1.089}
{"bond": "C3-H9", "length_angstrom": 1.089}
{"bond": "C3-H10", "length_angstrom": 1.087}

{"angle": "C1-C2-C3", "value_degrees": 124.6}
{"angle": "C1-C2-C4", "value_degrees": 119.2}
{"angle": "C3-C2-C4", "value_degrees": 116.2}
{"angle": "C2-C4-N5", "value_degrees": 178.1}

## CC(=O)OCOC(=O)c1cccc(N(C)C)c1

{"bond": "C1-C2", "length_angstrom": 1.497}
{"bond": "C2=O3", "length_angstrom": 1.200}
{"bond": "C2-O4", "length_angstrom": 1.361}
{"bond": "O4-C5", "length_angstrom": 1.412}
{"bond": "C5-O6", "length_angstrom": 1.410}
{"bond": "O6-C7", "length_angstrom": 1.359}
{"bond": "C7=O8", "length_angstrom": 1.204}
{"bond": "C7-C9", "length_angstrom": 1.484}
{"bond": "C9:C10", "length_angstrom": 1.393}
{"bond": "C10:C11", "length_angstrom": 1.388}
{"bond": "C11:C12", "length_angstrom": 1.388}
{"bond": "C12:C13", "length_angstrom": 1.407}
{"bond": "C13-N14", "length_angstrom": 1.388}
{"bond": "N14-C15", "length_angstrom": 1.448}
{"bond": "N14-C16", "length_angstrom": 1.449}
{"bond": "C13:C17", "length_angstrom": 1.402}
{"bond": "C17:C9", "length_angstrom": 1.391}
{"bond": "C1-H18", "length_angstrom": 1.088}
{"bond": "C1-H19", "length_angstrom": 1.084}
{"bond": "C1-H20", "length_angstrom": 1.087}
{"bond": "C5-H21", "length_angstrom": 1.083}
{"bond": "C5-H22", "length_angstrom": 1.083}
{"bond": "C10-H23", "length_angstrom": 1.078}
{"bond": "C11-H24", "length_angstrom": 1.081}
{"bond": "C12-H25", "length_angstrom": 1.078}
{"bond": "C15-H26", "length_angstrom": 1.088}
{"bond": "C15-H27", "length_angstrom": 1.097}
{"bond": "C15-H28", "length_angstrom": 1.086}
{"bond": "C16-H29", "length_angstrom": 1.086}
{"bond": "C16-H30", "length_angstrom": 1.096}
{"bond": "C16-H31", "length_angstrom": 1.088}
{"bond": "C17-H32", "length_angstrom": 1.078}

{"angle": "C1-C2-O3", "value_degrees": 126.2}
{"angle": "C1-C2-O4", "value_degrees": 110.3}
{"angle": "O3-C2-O4", "value_degrees": 123.5}
{"angle": "C2-O4-C5", "value_degrees": 115.4}
{"angle": "O4-C5-O6", "value_degrees": 110.3}
{"angle": "C5-O6-C7", "value_degrees": 115.5}
{"angle": "O6-C7-O8", "value_degrees": 123.1}
{"angle": "O6-C7-C9", "value_degrees": 111.8}
{"angle": "O8-C7-C9", "value_degrees": 125.0}
{"angle": "C7-C9-C10", "value_degrees": 121.9}
{"angle": "C7-C9-C17", "value_degrees": 116.8}
{"angle": "C10-C9-C17", "value_degrees": 121.3}
{"angle": "C9-C10-C11", "value_degrees": 118.1}
{"angle": "C10-C11-C12", "value_degrees": 121.3}

## C[Si](C)(C)C1([Si](C)(C)C)C[C@H](C(F)(F)F)[C@H]1NO

{"bond": "C1-Si2", "length_angstrom": 1.872}
{"bond": "Si2-C3", "length_angstrom": 1.870}
{"bond": "Si2-C4", "length_angstrom": 1.873}
{"bond": "Si2-C5", "length_angstrom": 1.891}
{"bond": "C5-Si6", "length_angstrom": 1.893}
{"bond": "Si6-C7", "length_angstrom": 1.875}
{"bond": "Si6-C8", "length_angstrom": 1.874}
{"bond": "Si6-C9", "length_angstrom": 1.874}
{"bond": "C5-C10", "length_angstrom": 1.578}
{"bond": "C10-C11", "length_angstrom": 1.539}
{"bond": "C11-C12", "length_angstrom": 1.498}
{"bond": "C12-F13", "length_angstrom": 1.340}
{"bond": "C12-F14", "length_angstrom": 1.338}
{"bond": "C12-F15", "length_angstrom": 1.344}
{"bond": "C11-C16", "length_angstrom": 1.533}
{"bond": "C16-N17", "length_angstrom": 1.451}
{"bond": "N17-O18", "length_angstrom": 1.440}
{"bond": "C16-C5", "length_angstrom": 1.564}
{"bond": "C1-H19", "length_angstrom": 1.092}
{"bond": "C1-H20", "length_angstrom": 1.091}
{"bond": "C1-H21", "length_angstrom": 1.091}
{"bond": "C3-H22", "length_angstrom": 1.091}
{"bond": "C3-H23", "length_angstrom": 1.092}
{"bond": "C3-H24", "length_angstrom": 1.091}
{"bond": "C4-H25", "length_angstrom": 1.092}
{"bond": "C4-H26", "length_angstrom": 1.092}
{"bond": "C4-H27", "length_angstrom": 1.089}
{"bond": "C7-H28", "length_angstrom": 1.091}
{"bond": "C7-H29", "length_angstrom": 1.092}
{"bond": "C7-H30", "length_angstrom": 1.090}
{"bond": "C8-H31", "length_angstrom": 1.092}
{"bond": "C8-H32", "length_angstrom": 1.091}
{"bond": "C8-H33", "length_angstrom": 1.091}
{"bond": "C9-H34", "length_angstrom": 1.092}
{"bond": "C9-H35", "length_angstrom": 1.091}
{"bond": "C9-H36", "length_angstrom": 1.090}
{"bond": "C10-H37", "length_angstrom": 1.089}
{"bond": "C10-H38", "length_angstrom": 1.091}
{"bond": "C11-H39", "length_angstrom": 1.088}
{"bond": "C16-H40", "length_angstrom": 1.093}
{"bond": "N17-H41", "length_angstrom": 1.017}
{"bond": "O18-H42", "length_angstrom": 0.961}

{"angle": "C1-Si2-C3", "value_degrees": 107.9}
{"angle": "C1-Si2-C4", "value_degrees": 107.5}
{"angle": "C1-Si2-C5", "value_degrees": 109.0}
{"angle": "C3-Si2-C4", "value_degrees": 109.8}
{"angle": "C3-Si2-C5", "value_degrees": 112.9}
{"angle": "C4-Si2-C5", "value_degrees": 109.6}
{"angle": "Si2-C5-Si6", "value_degrees": 115.9}
{"angle": "Si2-C5-C10", "value_degrees": 111.8}
{"angle": "Si2-C5-C16", "value_degrees": 115.0}
{"angle": "Si6-C5-C10", "value_degrees": 110.0}
{"angle": "Si6-C5-C16", "value_degrees": 113.7}
{"angle": "C10-C5-C16", "value_degrees": 86.9}
{"angle": "C5-Si6-C7", "value_degrees": 114.0}
{"angle": "C5-Si6-C8", "value_degrees": 108.3}

## CCC[Si@](C)(CN)c1cnc([C@](C)(O)O[C@H](NC)C(N)=O)nn1

{"bond": "C1-C2", "length_angstrom": 1.523}
{"bond": "C2-C3", "length_angstrom": 1.534}
{"bond": "C3-Si4", "length_angstrom": 1.874}
{"bond": "Si4-C5", "length_angstrom": 1.861}
{"bond": "Si4-C6", "length_angstrom": 1.887}
{"bond": "C6-N7", "length_angstrom": 1.478}
{"bond": "Si4-C8", "length_angstrom": 1.894}
{"bond": "C8:C9", "length_angstrom": 1.409}
{"bond": "C9:N10", "length_angstrom": 1.318}
{"bond": "N10:C11", "length_angstrom": 1.338}
{"bond": "C11-C12", "length_angstrom": 1.523}
{"bond": "C12-C13", "length_angstrom": 1.509}
{"bond": "C12-O14", "length_angstrom": 1.392}
{"bond": "C12-O15", "length_angstrom": 1.428}
{"bond": "O15-C16", "length_angstrom": 1.417}
{"bond": "C16-N17", "length_angstrom": 1.437}
{"bond": "N17-C18", "length_angstrom": 1.463}
{"bond": "C16-C19", "length_angstrom": 1.538}
{"bond": "C19-N20", "length_angstrom": 1.352}
{"bond": "C19=O21", "length_angstrom": 1.216}
{"bond": "C11:N22", "length_angstrom": 1.325}
{"bond": "N22:N23", "length_angstrom": 1.332}
{"bond": "N23:C8", "length_angstrom": 1.337}
{"bond": "C1-H24", "length_angstrom": 1.089}
{"bond": "C1-H25", "length_angstrom": 1.090}
{"bond": "C1-H26", "length_angstrom": 1.090}
{"bond": "C2-H27", "length_angstrom": 1.094}
{"bond": "C2-H28", "length_angstrom": 1.091}
{"bond": "C3-H29", "length_angstrom": 1.095}
{"bond": "C3-H30", "length_angstrom": 1.095}
{"bond": "C5-H31", "length_angstrom": 1.090}
{"bond": "C5-H32", "length_angstrom": 1.090}
{"bond": "C5-H33", "length_angstrom": 1.091}
{"bond": "C6-H34", "length_angstrom": 1.092}
{"bond": "C6-H35", "length_angstrom": 1.093}
{"bond": "N7-H36", "length_angstrom": 1.014}
{"bond": "N7-H37", "length_angstrom": 1.012}
{"bond": "C9-H38", "length_angstrom": 1.085}
{"bond": "C13-H39", "length_angstrom": 1.085}
{"bond": "C13-H40", "length_angstrom": 1.088}
{"bond": "C13-H41", "length_angstrom": 1.087}
{"bond": "O14-H42", "length_angstrom": 0.969}
{"bond": "C16-H43", "length_angstrom": 1.094}
{"bond": "N17-H44", "length_angstrom": 1.014}
{"bond": "C18-H45", "length_angstrom": 1.089}
{"bond": "C18-H46", "length_angstrom": 1.093}
{"bond": "C18-H47", "length_angstrom": 1.090}
{"bond": "N20-H48", "length_angstrom": 1.004}
{"bond": "N20-H49", "length_angstrom": 1.004}

{"angle": "C1-C2-C3", "value_degrees": 112.9}
{"angle": "C2-C3-Si4", "value_degrees": 117.0}
{"angle": "C3-Si4-C5", "value_degrees": 110.0}
{"angle": "C3-Si4-C6", "value_degrees": 116.3}
{"angle": "C3-Si4-C8", "value_degrees": 108.2}
{"angle": "C5-Si4-C6", "value_degrees": 110.2}
{"angle": "C5-Si4-C8", "value_degrees": 107.4}
{"angle": "C6-Si4-C8", "value_degrees": 104.2}
{"angle": "Si4-C6-N7", "value_degrees": 113.8}
{"angle": "Si4-C8-C9", "value_degrees": 124.4}
{"angle": "Si4-C8-N23", "value_degrees": 116.7}
{"angle": "C9-C8-N23", "value_degrees": 118.9}
{"angle": "C8-C9-N10", "value_degrees": 122.4}
{"angle": "C9-N10-C11", "value_degrees": 113.9}

## CCC[Si@](C)(CN)c1cnc([C@](C)(O)O[C@@H](NC)C(N)=O)nn1

{"bond": "C1-C2", "length_angstrom": 1.522}
{"bond": "C2-C3", "length_angstrom": 1.531}
{"bond": "C3-Si4", "length_angstrom": 1.863}
{"bond": "Si4-C5", "length_angstrom": 1.863}
{"bond": "Si4-C6", "length_angstrom": 1.881}
{"bond": "C6-N7", "length_angstrom": 1.473}
{"bond": "Si4-C8", "length_angstrom": 1.894}
{"bond": "C8:C9", "length_angstrom": 1.411}
{"bond": "C9:N10", "length_angstrom": 1.321}
{"bond": "N10:C11", "length_angstrom": 1.342}
{"bond": "C11-C12", "length_angstrom": 1.528}
{"bond": "C12-C13", "length_angstrom": 1.513}
{"bond": "C12-O14", "length_angstrom": 1.398}
{"bond": "C12-O15", "length_angstrom": 1.410}
{"bond": "O15-C16", "length_angstrom": 1.444}
{"bond": "C16-N17", "length_angstrom": 1.418}
{"bond": "N17-C18", "length_angstrom": 1.458}
{"bond": "C16-C19", "length_angstrom": 1.539}
{"bond": "C19-N20", "length_angstrom": 1.354}
{"bond": "C19=O21", "length_angstrom": 1.213}
{"bond": "C11:N22", "length_angstrom": 1.322}
{"bond": "N22:N23", "length_angstrom": 1.337}
{"bond": "N23:C8", "length_angstrom": 1.335}
{"bond": "C1-H24", "length_angstrom": 1.090}
{"bond": "C1-H25", "length_angstrom": 1.090}
{"bond": "C1-H26", "length_angstrom": 1.089}
{"bond": "C2-H27", "length_angstrom": 1.093}
{"bond": "C2-H28", "length_angstrom": 1.093}
{"bond": "C3-H29", "length_angstrom": 1.094}
{"bond": "C3-H30", "length_angstrom": 1.095}
{"bond": "C5-H31", "length_angstrom": 1.091}
{"bond": "C5-H32", "length_angstrom": 1.090}
{"bond": "C5-H33", "length_angstrom": 1.091}
{"bond": "C6-H34", "length_angstrom": 1.098}
{"bond": "C6-H35", "length_angstrom": 1.093}
{"bond": "N7-H36", "length_angstrom": 1.011}
{"bond": "N7-H37", "length_angstrom": 1.012}
{"bond": "C9-H38", "length_angstrom": 1.084}
{"bond": "C13-H39", "length_angstrom": 1.087}
{"bond": "C13-H40", "length_angstrom": 1.088}
{"bond": "C13-H41", "length_angstrom": 1.087}
{"bond": "O14-H42", "length_angstrom": 0.969}
{"bond": "C16-H43", "length_angstrom": 1.094}
{"bond": "N17-H44", "length_angstrom": 1.010}
{"bond": "C18-H45", "length_angstrom": 1.088}
{"bond": "C18-H46", "length_angstrom": 1.094}
{"bond": "C18-H47", "length_angstrom": 1.087}
{"bond": "N20-H48", "length_angstrom": 1.003}
{"bond": "N20-H49", "length_angstrom": 1.004}

{"angle": "C1-C2-C3", "value_degrees": 112.4}
{"angle": "C2-C3-Si4", "value_degrees": 114.4}
{"angle": "C3-Si4-C5", "value_degrees": 112.1}
{"angle": "C3-Si4-C6", "value_degrees": 111.0}
{"angle": "C3-Si4-C8", "value_degrees": 107.8}
{"angle": "C5-Si4-C6", "value_degrees": 110.5}
{"angle": "C5-Si4-C8", "value_degrees": 107.9}
{"angle": "C6-Si4-C8", "value_degrees": 107.2}
{"angle": "Si4-C6-N7", "value_degrees": 110.9}
{"angle": "Si4-C8-C9", "value_degrees": 125.2}
{"angle": "Si4-C8-N23", "value_degrees": 115.3}
{"angle": "C9-C8-N23", "value_degrees": 119.6}
{"angle": "C8-C9-N10", "value_degrees": 121.9}
{"angle": "C9-N10-C11", "value_degrees": 114.5}